# Calculated conformers (gas phase, atoms numbered as in the SMILES, hydrogens last, ±0.004 eV)

## C[C@@H]1CCN(CCO)C1

conformer	shape	ΔE (eV)
1	C4-N5-C6-C7 -168°; N5-C6-C7-O8 53°; C6-C7-O8-H22 -35°; hydrogen bond O8-H···N5 2.20 Å	0.000
2	C4-N5-C6-C7 74°; N5-C6-C7-O8 54°; C6-C7-O8-H22 -36°; hydrogen bond O8-H···N5 2.20 Å	0.002
3	C4-N5-C6-C7 73°; N5-C6-C7-O8 53°; C6-C7-O8-H22 -34°; hydrogen bond O8-H···N5 2.20 Å	0.002
4	C4-N5-C6-C7 166°; N5-C6-C7-O8 -53°; C6-C7-O8-H22 35°; hydrogen bond O8-H···N5 2.19 Å	0.003

## CC(=O)c1cnnc(F)c1

conformer	shape	ΔE (eV)
1	C1-C2-C4-C5 0°	0.000
2	C1-C2-C4-C5 179°	0.020

## N/C=N\Cc1ccc(C(F)(F)F)cc1

conformer	shape	ΔE (eV)
1	H15-N1-C2-N3 165°; C2-N3-C4-C5 179°; N3-C4-C5-C6 0°; C7-C8-C9-F10 104°	0.000
2	H15-N1-C2-N3 -165°; C2-N3-C4-C5 -179°; N3-C4-C5-C6 -5°; C7-C8-C9-F10 89°	0.000
3	H15-N1-C2-N3 25°; C2-N3-C4-C5 -72°; N3-C4-C5-C6 145°; C7-C8-C9-F10 151°	0.005
4	H15-N1-C2-N3 -167°; C2-N3-C4-C5 72°; N3-C4-C5-C6 36°; C7-C8-C9-F10 -68°	0.005
5	H15-N1-C2-N3 -25°; C2-N3-C4-C5 73°; N3-C4-C5-C6 -153°; C7-C8-C9-F10 52°	0.009

## CP(C)(=O)c1cccc(C(F)F)c1

conformer	shape	ΔE (eV)
1	C1-P2-C5-C6 128°; C8-C9-C10-F11 40°	0.000
2	C1-P2-C5-C6 -59°; C8-C9-C10-F11 122°	0.014

## N#Cc1ccc(-c2ccc(-c3cccs3)o2)cc1

conformer	shape	ΔE (eV)
1	C5-C6-C7-C8 180°; C9-C10-C11-C12 -180°	0.000
2	C5-C6-C7-C8 -180°; C9-C10-C11-C12 1°	0.006

## NC(=O)/C=C\[C@@H](O)[N+](=O)[O-]

conformer	shape	ΔE (eV)
1	H11-N1-C2-O3 -2°; N1-C2-C4-C5 -178°; C4-C5-C6-O7 -28°; C5-C6-O7-H16 41°; C5-C6-N8-O9 72°; hydrogen bond O7-H···O3 1.65 Å	0.000
2	H11-N1-C2-O3 176°; N1-C2-C4-C5 178°; C4-C5-C6-O7 154°; C5-C6-O7-H16 170°; C5-C6-N8-O9 -155°	0.087
3	H11-N1-C2-O3 -9°; N1-C2-C4-C5 43°; C4-C5-C6-O7 137°; C5-C6-O7-H16 123°; C5-C6-N8-O9 -119°; hydrogen bond N1-H···O10 2.10 Å; hydrogen bond O7-H···O9 1.94 Å	0.101
4	H11-N1-C2-O3 175°; N1-C2-C4-C5 166°; C4-C5-C6-O7 74°; C5-C6-O7-H16 -75°; C5-C6-N8-O9 124°; hydrogen bond O7-H···O3 1.93 Å	0.143
5	H11-N1-C2-O3 165°; N1-C2-C4-C5 -34°; C4-C5-C6-O7 81°; C5-C6-O7-H16 69°; C5-C6-N8-O9 85°; hydrogen bond N1-H···O7 2.14 Å	0.152